Conformers of OCC[C@@H]1O[C@@H]1S, computed (gas phase, atoms numbered as in the SMILES, hydrogens last, machine-learned potential, ±0.004 eV)

{"conformer": "1", "shape": "H8-O1-C2-C3 -43°; O1-C2-C3-C4 72°; C2-C3-C4-O5 -63°; O5-C6-S7-H15 93°; hydrogen bond O1-H···O5 2.09 Å", "energy_above_the_lowest_ev": 0.000}
{"conformer": "2", "shape": "H8-O1-C2-C3 73°; O1-C2-C3-C4 -61°; C2-C3-C4-O5 -6°; O5-C6-S7-H15 92°; hydrogen bond O1-H···O5 2.17 Å", "energy_above_the_lowest_ev": 0.026}
{"conformer": "3", "shape": "H8-O1-C2-C3 -179°; O1-C2-C3-C4 61°; C2-C3-C4-O5 159°; O5-C6-S7-H15 88°", "energy_above_the_lowest_ev": 0.035}
{"conformer": "4", "shape": "H8-O1-C2-C3 -63°; O1-C2-C3-C4 -61°; C2-C3-C4-O5 166°; O5-C6-S7-H15 79°", "energy_above_the_lowest_ev": 0.041}